Conformers, calculated (isolated molecules, atoms numbered as in the SMILES, hydrogens last, ±0.1 kcal/mol)

C#CC/C=C/[C@@H]1C[C@H]1CCl

conformer	shape	ΔE (kcal/mol)
1	C2-C3-C4-C5 0°; C4-C5-C6-C7 -22°; C7-C8-C9-Cl10 150°	0.00
2	C2-C3-C4-C5 0°; C4-C5-C6-C7 101°; C7-C8-C9-Cl10 153°	0.11
3	C2-C3-C4-C5 -123°; C4-C5-C6-C7 -22°; C7-C8-C9-Cl10 151°	0.29
4	C2-C3-C4-C5 0°; C4-C5-C6-C7 92°; C7-C8-C9-Cl10 -82°	0.35
5	C2-C3-C4-C5 1°; C4-C5-C6-C7 33°; C7-C8-C9-Cl10 -82°	0.80

C#CC/C=C\[C@@H]1C[C@@H]1CCl

conformer	shape	ΔE (kcal/mol)
1	C2-C3-C4-C5 107°; C4-C5-C6-C7 -46°; C7-C8-C9-Cl10 -154°	0.00
2	C2-C3-C4-C5 120°; C4-C5-C6-C7 167°; C7-C8-C9-Cl10 -154°	0.09
3	C2-C3-C4-C5 116°; C4-C5-C6-C7 166°; C7-C8-C9-Cl10 -155°	0.09
4	C2-C3-C4-C5 -119°; C4-C5-C6-C7 148°; C7-C8-C9-Cl10 84°	0.57

C#CC/C=C\[C@@H]1C[C@H]1CCl

conformer	shape	ΔE (kcal/mol)
1	C2-C3-C4-C5 126°; C4-C5-C6-C7 -151°; C7-C8-C9-Cl10 149°	0.00
2	C2-C3-C4-C5 -106°; C4-C5-C6-C7 115°; C7-C8-C9-Cl10 151°	0.28
3	C2-C3-C4-C5 111°; C4-C5-C6-C7 -48°; C7-C8-C9-Cl10 150°	0.84
4	C2-C3-C4-C5 -85°; C4-C5-C6-C7 155°; C7-C8-C9-Cl10 -83°	1.34
5	C2-C3-C4-C5 -121°; C4-C5-C6-C7 -71°; C7-C8-C9-Cl10 151°	1.64

C#CC/C=C/[C@@H]1C[C@@H]1CN

conformer	shape	ΔE (kcal/mol)
1	C2-C3-C4-C5 2°; C4-C5-C6-C7 -149°; C7-C8-C9-N10 -150°; C8-C9-N10-H22 -179°	0.00
2	C2-C3-C4-C5 119°; C4-C5-C6-C7 -154°; C7-C8-C9-N10 -150°; C8-C9-N10-H22 63°	0.69
3	C2-C3-C4-C5 -122°; C4-C5-C6-C7 -149°; C7-C8-C9-N10 -150°; C8-C9-N10-H22 62°	0.91
4	C2-C3-C4-C5 -118°; C4-C5-C6-C7 -8°; C7-C8-C9-N10 -152°; C8-C9-N10-H22 -176°	1.24
5	C2-C3-C4-C5 127°; C4-C5-C6-C7 -21°; C7-C8-C9-N10 -151°; C8-C9-N10-H22 -61°	2.46